# Calculated reaction thermochemistry (isolated molecules, 298.15 K, from a machine-learned potential, ±0.8 kcal/mol)

reaction: type, reaction enthalpy (kcal/mol), Gibbs energy of reaction (kcal/mol)
ClC(Br)Cn1cnnn1 + nitric acid (O[N+](=O)[O-]) = O=[N+]([O-])c1nnnn1CC(Cl)Br + water (O): nitration of the aromatic ring with nitric acid, -16.5, -14.7
ClC(Br)Cn1cnnn1 + ammonia (N) = NC(Cl)Cn1cnnn1 + hydrogen bromide (Br): exchange of bromine for amino, -5.1, -4.5
ClC(Br)Cn1cnnn1 + methane (C) = CCn1cnnn1 + ClCBr: exchange of groups with methane, 3.6, 1.1
ClC(Br)Cn1cnnn1 + methane (C) = CC(Cl)Br + Cn1cnnn1: exchange of groups with methane, 1.6, -1.1
ClC(Br)Cn1cnnn1 + chlorine (ClCl) = ClC(Cl)(Br)Cn1cnnn1 + hydrogen chloride (Cl): chlorination of a saturated carbon, -21.7, -20.6
ClC(Br)Cn1cnnn1 + chlorine (ClCl) = ClC(Br)C(Cl)n1cnnn1 + hydrogen chloride (Cl): chlorination of a saturated carbon, -23.4, -22.4
ClC(Br)Cn1cnnn1 + hydrogen chloride (Cl) = ClC(Cl)Cn1cnnn1 + hydrogen bromide (Br): exchange of bromine for chlorine, 1.6, 1.5
ClC(Br)Cn1cnnn1 = BrC=Cn1cnnn1 + hydrogen chloride (Cl): loss of hydrogen chloride, 13.9, 3.5
ClC(Cc1cnccn1)Cc1nnno1 + chlorine (ClCl) = ClC(Cc1nnno1)C(Cl)c1cnccn1 + hydrogen chloride (Cl): chlorination of a saturated carbon, -26.5, -26.0
ClC(Cc1cnccn1)Cc1nnno1 + chlorine (ClCl) = ClC(Cc1cnccn1)C(Cl)c1nnno1 + hydrogen chloride (Cl): chlorination of a saturated carbon, -23.4, -22.9
ClC(Cc1cnccn1)Cc1nnno1 + chlorine (ClCl) = Clc1nccnc1CC(Cl)Cc1nnno1 + hydrogen chloride (Cl): chlorination of the aromatic ring, -29.9, -29.1
ClC(Cc1cnccn1)Cc1nnno1 + chlorine (ClCl) = Clc1cnc(CC(Cl)Cc2nnno2)cn1 + hydrogen chloride (Cl): chlorination of the aromatic ring, -29.6, -29.0
ClC(Cc1cnccn1)Cc1nnno1 + nitric acid (O[N+](=O)[O-]) = O=[N+]([O-])c1nccnc1CC(Cl)Cc1nnno1 + water (O): nitration of the aromatic ring with nitric acid, -24.0, -22.3
ClC(Cc1cnccn1)Cc1nnno1 + water (O) = OC(Cc1cnccn1)Cc1nnno1 + hydrogen chloride (Cl): exchange of chlorine for hydroxyl, 1.8, 2.3
ClC(Cc1cnccn1)Cc1nnno1 = C(=Cc1nnno1)Cc1cnccn1 + hydrogen chloride (Cl): loss of hydrogen chloride, 14.2, 2.7
ClC(Cc1cnccn1)Cc1nnno1 = C(=Cc1cnccn1)Cc1nnno1 + hydrogen chloride (Cl): loss of hydrogen chloride, 14.1, 2.6
ClC(Nc1ncccn1)Sc1nnsn1 + chlorine (ClCl) = Clc1ccnc(NC(Cl)Sc2nnsn2)n1 + hydrogen chloride (Cl): chlorination of the aromatic ring, -30.6, -29.7
ClC(Nc1ncccn1)Sc1nnsn1 + chlorine (ClCl) = ClC(Cl)(Nc1ncccn1)Sc1nnsn1 + hydrogen chloride (Cl): chlorination of a saturated carbon, -19.1, -17.9
ClC(Nc1ncccn1)Sc1nnsn1 + hydrogen peroxide (OO) = O=S(c1nnsn1)C(Cl)Nc1ncccn1 + water (O): oxidation of the sulfur atom with hydrogen peroxide, -43.2, -41.9
ClC(Nc1ncccn1)Sc1nnsn1 + water (O) = OC(Nc1ncccn1)Sc1nnsn1 + hydrogen chloride (Cl): exchange of chlorine for hydroxyl, -3.6, -2.4
ClC(Nc1ncccn1)Sc1nnsn1 + nitric acid (O[N+](=O)[O-]) = O=[N+]([O-])c1cnc(NC(Cl)Sc2nnsn2)nc1 + water (O): nitration of the aromatic ring with nitric acid, -27.1, -25.3
ClC(Nc1ncccn1)Sc1nnsn1 + nitric acid (O[N+](=O)[O-]) = O=[N+]([O-])c1ccnc(NC(Cl)Sc2nnsn2)n1 + water (O): nitration of the aromatic ring with nitric acid, -27.0, -25.1
ClC(Nc1ncccn1)Sc1nnsn1 + chlorine (ClCl) = Clc1cnc(NC(Cl)Sc2nnsn2)nc1 + hydrogen chloride (Cl): chlorination of the aromatic ring, -26.8, -26.0